**Electron affinities of radicals (calculated, isolated molecules, 298.15 K, ±1.8 kJ/mol)**

| radical | anion | electron affinity (kJ/mol) |
| --- | --- | --- |
| [S]c1cc(Br)no1 | [S-]c1cc(Br)no1 | 307 |
| [S]c1cc(Br)on1 | [S-]c1cc(Br)on1 | 294 |
| [S]c1cc(Cl)no1 | [S-]c1cc(Cl)no1 | 305 |